## Geometry and vibrations of ON[C@@H]1C[C@@H](O)NC[C@@H]1S, C5H12N2O2S, computed (gas phase, Å, at the energy minimum)

22
C5H12N2O2S
H 1.3203 -1.5906 1.9276
N 1.7713 0.1980 1.0292
C 1.1657 -1.1186 0.9534
H -2.0496 1.5191 0.8537
O -2.3344 0.3497 -2.0542
S -0.8482 2.0970 0.9851
O 1.8043 -1.8645 -0.0629
C -0.3238 -1.1183 0.6309
H 1.9120 0.6507 -0.9933
H 2.7485 -1.7376 0.0642
H -0.2138 1.7377 -1.2987
C -0.6317 -0.2301 -0.5637
C 1.4363 1.0583 -0.0999
H -0.6398 -2.1437 0.4317
H 1.8697 2.0410 0.0800
H -2.3988 -1.1564 -0.8288
C -0.0632 1.1749 -0.3789
H -2.9220 1.0852 -1.8674
N -2.0779 -0.1966 -0.7495
H -0.1468 -0.6427 -1.4559
H 1.4898 0.6425 1.8940
H -0.8678 -0.7549 1.5034

Frequencies (harmonic, cm-1): 82, 112, 140, 184, 218, 243, 276, 319, 338, 360, 379, 412, 503, 534, 554, 586, 686, 765, 790, 831, 859, 903, 923, 949, 975, 1020, 1051, 1064, 1104, 1136, 1156, 1179, 1235, 1252, 1278, 1286, 1321, 1332, 1355, 1377, 1399, 1404, 1415, 1444, 1482, 1489, 1493, 1507, 2685, 3012, 3024, 3052, 3053, 3087, 3103, 3106, 3479, 3533, 3817, 3830
Zero-point energy: 116.5 kcal/mol
Entropy at 298.15 K (vibrations below 60 cm^-1 counted as 60): 414.6 J/(mol K)
Rotational constants (GHz): 1.495, 0.962, 0.713